Bonds broken and formed, computed (gas phase, 298.15 K, bond dissociation enthalpies in kcal/mol, machine-learned potential, ±0.5 kcal/mol):

CC(=O)SCC(N)=O + hydrogen ([H][H]) → formamide (NC=O) + CSC(C)=O: ΔH -2.7 kcal/mol
  broken: C-C in CC(=O)SCC(N)=O 82.6, H-H in hydrogen ([H][H]) 104.1
  formed: C-H in formamide (NC=O) 93.8, C-H in CSC(C)=O 95.6

CC(=O)OCc1ccc(N)cc1 + hydrogen chloride (Cl) → CC(=O)OCc1ccc(N)cc1Cl + hydrogen ([H][H]): ΔH 14.5 kcal/mol
  broken: C-H in CC(=O)OCc1ccc(N)cc1 112.6, Cl-H in hydrogen chloride (Cl) 103.0
  formed: C-Cl in CC(=O)OCc1ccc(N)cc1Cl 97.0, H-H in hydrogen ([H][H]) 104.1